Bond dissociation enthalpy by substituent, computed (gas phase, 298.15 K, from a machine-learned potential, ±1.7 kJ/mol)

substituent: molecule | product | bond dissociation enthalpy (kJ/mol)
methyl: CCCOO | CCC[O] + [OH] | 184
carboxy: O=C(O)CCOO | [O]CCC(=O)O + [OH] | 187
methylsulfinyl: CS(=O)CCOO | CS(=O)CC[O] + [OH] | 199
isopropenyl: C=C(C)CCOO | C=C(C)CC[O] + [OH] | 188
trifluoromethoxy: OOCCOC(F)(F)F | [OH] + [O]CCOC(F)(F)F | 188
isopropyl: CC(C)CCOO | CC(C)CC[O] + [OH] | 185
H: CCOO | CC[O] + [OH] | 185
methylsulfonyl: CS(=O)(=O)CCOO | CS(=O)(=O)CC[O] + [OH] | 189